Tautomers, calculated (isolated molecules, 298.15 K, machine-learned potential, ±0.4 kcal/mol):

tautomer A,tautomer B,ΔH (A to B) (kcal/mol),ΔG (A to B) (kcal/mol),B at equilibrium (%)
C#CCCC(=O)CCN,C#CCCC(O)=CCN,7.3,8.2,<1
C#CCCC(=O)CCN,C#CCC=C(O)CCN,8.7,9.6,<1
C#CCCC(=O)CCO,C#CCCC(O)=CCO,10.4,10.8,<1
C#CCCC(=O)CCO,C#CCC=C(O)CCO,11.3,11.7,<1